# Bond lengths and angles of CO/C(CCF)=N\C[N+](=O)[O-] (computed, isolated molecules, atoms numbered as in the SMILES, hydrogens last)

bond: length (Å)
- C1-O2: 1.427
- O2-C3: 1.346
- C3-C4: 1.495
- C4-C5: 1.512
- C5-F6: 1.389
- C3=N7: 1.273
- N7-C8: 1.427
- C8-N9: 1.523
- N9=O10: 1.220
- N9-O11: 1.215

angle: value (degrees)
- C1-O2-C3: 119.7
- O2-C3-C4: 119.2
- O2-C3-N7: 120.6
- C4-C3-N7: 120.2
- C3-C4-C5: 111.8
- C4-C5-F6: 107.8
- C3-N7-C8: 116.4
- N7-C8-N9: 113.0
- C8-N9-O10: 114.7
- C8-N9-O11: 119.5
- O10-N9-O11: 125.8